Calculated positions (Å), relaxed molecules. Atoms in the order of the SMILES, hydrogens last

CCc1cccnc1OOC:

Positions:
C1 -0.169 -2.286 1.340
C2 0.631 -1.034 1.696
C3 0.932 -0.185 0.494
C4 2.162 -0.191 -0.139
C5 2.384 0.609 -1.259
C6 1.344 1.397 -1.711
N7 0.134 1.425 -1.129
C8 -0.037 0.662 -0.075
O9 -1.254 0.622 0.556
O10 -2.075 1.745 0.186
C11 -2.920 1.300 -0.863
H12 -0.384 -2.873 2.232
H13 0.386 -2.913 0.643
H14 -1.117 -2.016 0.874
H15 1.575 -1.320 2.161
H16 0.075 -0.442 2.423
H17 2.953 -0.817 0.255
H18 3.340 0.622 -1.760
H19 1.463 2.038 -2.573
H20 -3.576 2.147 -1.051
H21 -3.507 0.440 -0.543
H22 -2.340 1.069 -1.754

Angles: C1–C2–C3 112°, C2–C3–C4 123°, C2–C3–C8 122°, C4–C3–C8 115°, C3–C4–C5 120°, C4–C5–C6 118°, C5–C6–N7 123°, C6–N7–C8 117°, C3–C8–N7 126°, C3–C8–O9 114°, N7–C8–O9 120°, C8–O9–O10 111°, O9–O10–C11 107°

CC(=O)OCC(=O)NCCO:

Positions:
C1 2.502 0.848 -2.126
C2 1.600 0.866 -0.934
O3 0.429 1.167 -0.942
O4 2.245 0.486 0.178
C5 1.414 0.384 1.334
C6 0.315 -0.648 1.104
O7 0.557 -1.710 0.566
N8 -0.905 -0.293 1.572
C9 -2.078 -1.045 1.154
C10 -2.386 -0.798 -0.317
O11 -2.506 0.587 -0.588
H12 1.993 1.292 -2.973
H13 2.757 -0.187 -2.348
H14 3.424 1.380 -1.907
H15 2.071 0.044 2.129
H16 1.004 1.362 1.582
H17 -1.053 0.692 1.718
H18 -1.892 -2.102 1.328
H19 -2.912 -0.724 1.773
H20 -1.608 -1.250 -0.932
H21 -3.338 -1.266 -0.567
H22 -1.627 0.916 -0.803

Angles: C1–C2–O3 126°, C1–C2–O4 112°, O3–C2–O4 123°, C2–O4–C5 114°, O4–C5–C6 110°, C5–C6–O7 121°, C5–C6–N8 115°, O7–C6–N8 124°, C6–N8–C9 119°, N8–C9–C10 111°, C9–C10–O11 111°

O=C(O)[C@H](Br)CC1CC1:

Positions:
O1 -1.364 2.254 -0.046
C2 -0.166 2.172 -0.030
O3 0.628 3.037 0.624
C4 0.634 1.097 -0.726
Br5 1.215 1.874 -2.422
C6 -0.168 -0.165 -0.966
C7 -0.525 -0.833 0.336
C8 -0.659 -2.327 0.373
C9 0.516 -1.663 1.035
H10 0.049 3.707 1.007
H11 1.549 0.906 -0.174
H12 -1.064 0.086 -1.532
H13 0.435 -0.843 -1.574
H14 -1.206 -0.279 0.966
H15 -1.423 -2.752 1.006
H16 -0.477 -2.864 -0.546
H17 0.549 -1.644 2.114
H18 1.479 -1.761 0.553

Angles: O1–C2–O3 123°, O1–C2–C4 125°, O3–C2–C4 112°, C2–C4–Br5 106°, C2–C4–C6 113°, Br5–C4–C6 111°, C4–C6–C7 111°, C6–C7–C8 119°, C6–C7–C9 119°, C8–C7–C9 60°, C7–C8–C9 60°, C7–C9–C8 60°

C4 [C@H]: H11, Br5, C6 anticlockwise seen from C2

CC#C[C@H](NCl)C(=O)O:

Positions:
C1 0.732 -2.471 1.713
C2 0.190 -1.326 0.990
C3 -0.265 -0.379 0.402
C4 -0.778 0.769 -0.346
N5 -1.584 0.277 -1.462
Cl6 -2.297 1.650 -2.275
C7 0.416 1.601 -0.820
O8 0.968 1.434 -1.871
O9 0.782 2.510 0.093
H10 1.686 -2.217 2.168
H11 0.888 -3.308 1.035
H12 0.049 -2.787 2.498
H13 -1.412 1.384 0.290
H14 -0.937 -0.094 -2.156
H15 1.562 2.959 -0.257

Angles: C1–C2–C3 179°, C2–C3–C4 178°, C3–C4–N5 109°, C3–C4–C7 108°, N5–C4–C7 112°, C4–N5–Cl6 108°, C4–C7–O8 124°, C4–C7–O9 112°, O8–C7–O9 124°

C4 [C@H]: H13, N5, C7 anticlockwise seen from C3

CC#C[C@H]1C(=O)NC(=O)[C@H]1C(N)=O:

Positions:
C1 -0.975 2.303 2.437
C2 -0.963 1.142 1.554
C3 -0.955 0.164 0.850
C4 -0.941 -0.975 -0.064
C5 -1.764 -0.583 -1.295
O6 -2.956 -0.568 -1.418
N7 -0.851 -0.191 -2.268
C8 0.465 -0.422 -1.941
O9 1.416 -0.071 -2.600
C10 0.457 -1.239 -0.657
C11 1.601 -1.072 0.335
N12 2.680 -0.401 -0.110
O13 1.502 -1.561 1.443
H14 -1.832 2.938 2.224
H15 -1.032 1.987 3.478
H16 -0.070 2.892 2.309
H17 -1.371 -1.854 0.409
H18 -1.128 0.244 -3.134
H19 0.502 -2.284 -0.982
H20 2.734 -0.100 -1.069
H21 3.479 -0.348 0.495

Angles: C1–C2–C3 178°, C2–C3–C4 177°, C3–C4–C5 107°, C3–C4–C10 113°, C5–C4–C10 103°, C4–C5–O6 128°, C4–C5–N7 106°, O6–C5–N7 125°, C5–N7–C8 114°, N7–C8–O9 125°, N7–C8–C10 107°, O9–C8–C10 128°, C4–C10–C8 104°, C4–C10–C11 114°, C8–C10–C11 119°, C10–C11–N12 116°, C10–C11–O13 119°, N12–C11–O13 125°

C=C/C=C\S[C@H](C=C)OC(C)=O:

Positions:
C1 -3.976 2.034 2.093
C2 -2.899 1.317 1.750
C3 -2.653 0.843 0.402
C4 -1.595 0.107 0.020
S5 -0.336 -0.414 1.125
C6 0.800 -1.240 -0.018
C7 1.598 -2.228 0.770
C8 2.917 -2.182 0.931
O9 1.682 -0.312 -0.648
C10 1.372 0.075 -1.906
C11 2.408 1.021 -2.429
O12 0.404 -0.306 -2.509
H13 -4.128 2.371 3.108
H14 -4.727 2.297 1.360
H15 -2.165 1.069 2.509
H16 -3.384 1.099 -0.356
H17 -1.470 -0.205 -1.007
H18 0.201 -1.734 -0.782
H19 1.010 -3.008 1.236
H20 3.513 -1.401 0.482
H21 3.422 -2.932 1.520
H22 3.347 0.485 -2.558
H23 2.576 1.820 -1.711
H24 2.081 1.424 -3.381

Angles: C1–C2–C3 123°, C2–C3–C4 125°, C3–C4–S5 123°, C4–S5–C6 101°, S5–C6–C7 108°, S5–C6–O9 112°, C7–C6–O9 109°, C6–C7–C8 125°, C6–O9–C10 117°, O9–C10–C11 110°, O9–C10–O12 124°, C11–C10–O12 126°

C6 [C@H]: H18, C7, O9 anticlockwise seen from S5
C3=C4 Z: C2 and S5 on the same side

C=C/C(C)=C/C1CCC1:

Positions:
C1 0.351 -3.856 0.199
C2 0.698 -2.614 -0.159
C3 -0.037 -1.396 0.181
C4 -1.283 -1.551 1.001
C5 0.440 -0.216 -0.260
C6 -0.118 1.142 -0.057
C7 0.815 2.247 0.508
C8 0.135 3.251 -0.447
C9 -0.312 2.049 -1.303
H10 0.953 -4.705 -0.093
H11 -0.532 -4.057 0.788
H12 1.596 -2.472 -0.751
H13 -2.010 -2.176 0.479
H14 -1.754 -0.598 1.219
H15 -1.059 -2.043 1.949
H16 1.356 -0.245 -0.846
H17 -1.042 1.124 0.520
H18 0.782 2.437 1.578
H19 1.846 2.059 0.209
H20 -0.716 3.734 0.030
H21 0.757 4.010 -0.917
H22 -1.297 2.069 -1.764
H23 0.433 1.808 -2.061

Angles: C1–C2–C3 125°, C2–C3–C4 117°, C2–C3–C5 118°, C4–C3–C5 124°, C3–C5–C6 129°, C5–C6–C7 118°, C5–C6–C9 118°, C7–C6–C9 87°, C6–C7–C8 88°, C7–C8–C9 88°, C6–C9–C8 88°

C3=C5 E: C2 and C6 on opposite sides

CN(C)CC(=O)/N=C/CN:

Positions:
C1 1.577 1.942 1.191
N2 0.723 1.322 0.193
C3 0.121 2.338 -0.655
C4 1.479 0.370 -0.605
C5 0.526 -0.520 -1.379
O6 0.404 -0.481 -2.580
N7 -0.159 -1.444 -0.577
C8 -1.360 -1.215 -0.244
C9 -2.146 -2.187 0.590
N10 -1.466 -3.405 0.975
H11 0.988 2.633 1.792
H12 2.409 2.503 0.739
H13 1.990 1.179 1.848
H14 -0.484 3.006 -0.045
H15 0.878 2.934 -1.185
H16 -0.520 1.874 -1.403
H17 2.150 0.857 -1.325
H18 2.068 -0.257 0.066
H19 -1.877 -0.303 -0.552
H20 -2.487 -1.662 1.485
H21 -3.053 -2.438 0.034
H22 -0.631 -3.169 1.496
H23 -1.133 -3.878 0.144

Angles: C1–N2–C3 110°, C1–N2–C4 111°, C3–N2–C4 111°, N2–C4–C5 110°, C4–C5–O6 124°, C4–C5–N7 114°, O6–C5–N7 123°, C5–N7–C8 120°, N7–C8–C9 122°, C8–C9–N10 117°

N7=C8 E: C5 and C9 on opposite sides